Relaxed molecules, computed positions (Å). Atoms in the order of the SMILES, hydrogens last

NCCC(=O)C[C@@H](O)Br

Angles: N1–C2–C3 110°, C2–C3–C4 113°, C3–C4–O5 123°, C3–C4–C6 117°, O5–C4–C6 120°, C4–C6–C7 112°, C6–C7–O8 114°, C6–C7–Br9 107°, O8–C7–Br9 111°

C7 [C@@H]: H18, O8, Br9 clockwise seen from C6

atom x y z
N1 -1.28 1.49 -2.09
C2 -0.72 0.14 -2.18
C3 0.44 0.00 -1.20
C4 0.02 0.08 0.24
O5 -1.15 0.16 0.58
C6 1.12 0.07 1.28
C7 0.78 -0.83 2.45
O8 -0.37 -0.49 3.10
Br9 0.69 -2.71 1.73
H10 -1.89 1.66 -2.87
H11 -1.85 1.56 -1.25
H12 -0.33 0.00 -3.19
H13 -1.44 -0.65 -1.99
H14 1.19 0.77 -1.38
H15 0.94 -0.97 -1.32
H16 1.22 1.09 1.66
H17 2.07 -0.23 0.84
H18 1.59 -0.90 3.17
H19 -1.02 -0.25 2.43

C=C/C=N\C(F)(F)F

Angles: C1–C2–C3 119°, C2–C3–N4 130°, C3–N4–C5 118°, N4–C5–F6 109°, N4–C5–F7 113°, N4–C5–F8 112°, F6–C5–F7 107°, F6–C5–F8 107°, F7–C5–F8 107°

C3=N4 Z: C2 and C5 on the same side

atom x y z
C1 1.99 -0.80 -0.68
C2 0.81 -0.21 -0.47
C3 0.06 -0.53 0.74
N4 -1.07 -0.08 1.15
C5 -1.74 0.88 0.35
F6 -2.88 1.22 0.93
F7 -1.03 2.00 0.18
F8 -2.04 0.41 -0.87
H9 2.39 -1.51 0.03
H10 2.57 -0.60 -1.57
H11 0.41 0.49 -1.18
H12 0.53 -1.26 1.40

O=C[C@@H](c1ccccc1)c1ccncc1

Angles: O1–C2–C3 124°, C2–C3–C4 107°, C2–C3–C10 110°, C4–C3–C10 115°, C3–C4–C5 121°, C3–C4–C9 120°, C5–C4–C9 119°, C4–C5–C6 121°, C5–C6–C7 120°, C6–C7–C8 120°, C7–C8–C9 120°, C4–C9–C8 121°, C3–C10–C11 121°, C3–C10–C15 122°, C11–C10–C15 117°, C10–C11–C12 119°, C11–C12–N13 124°, C12–N13–C14 116°, N13–C14–C15 124°, C10–C15–C14 119°

C3 [C@@H]: H17, C4, C10 clockwise seen from C2

atom x y z
O1 1.25 1.59 -2.74
C2 0.98 1.36 -1.59
C3 0.08 0.22 -1.14
C4 0.90 -0.67 -0.25
C5 1.27 -0.26 1.04
C6 2.08 -1.06 1.83
C7 2.53 -2.29 1.35
C8 2.18 -2.70 0.07
C9 1.37 -1.90 -0.72
C10 -1.18 0.78 -0.49
C11 -1.72 1.99 -0.90
C12 -2.89 2.45 -0.31
N13 -3.55 1.79 0.64
C14 -3.03 0.62 1.02
C15 -1.86 0.08 0.49
H16 1.39 1.98 -0.77
H17 -0.20 -0.32 -2.04
H18 0.90 0.68 1.42
H19 2.35 -0.74 2.82
H20 3.17 -2.91 1.97
H21 2.53 -3.65 -0.31
H22 1.10 -2.22 -1.72
H23 -1.25 2.58 -1.68
H24 -3.32 3.40 -0.62
H25 -3.58 0.08 1.78
H26 -1.50 -0.87 0.86

F[C@@H]1CCC=C[C@H]1[C@H]1CO1

Angles: F1–C2–C3 110°, F1–C2–C7 109°, C3–C2–C7 112°, C2–C3–C4 110°, C3–C4–C5 111°, C4–C5–C6 123°, C5–C6–C7 124°, C2–C7–C6 110°, C2–C7–C8 111°, C6–C7–C8 110°, C7–C8–C9 122°, C7–C8–O10 116°, C9–C8–O10 60°, C8–C9–O10 59°, C8–O10–C9 61°

atom x y z
F1 0.28 0.39 2.20
C2 0.54 -0.14 0.94
C3 1.91 0.28 0.48
C4 2.24 -0.40 -0.85
C5 1.09 -0.31 -1.81
C6 -0.15 0.02 -1.44
C7 -0.54 0.33 -0.02
C8 -1.87 -0.30 0.30
C9 -2.84 0.36 1.16
O10 -3.01 0.35 -0.26
H11 0.50 -1.23 1.05
H12 1.91 1.36 0.36
H13 2.65 0.03 1.24
H14 3.13 0.07 -1.29
H15 2.50 -1.45 -0.68
H16 1.29 -0.54 -2.85
H17 -0.94 0.08 -2.18
H18 -0.65 1.41 0.11
H19 -1.90 -1.39 0.23
H20 -3.56 -0.23 1.71
H21 -2.59 1.32 1.59